Bond lengths and angles of FC(F)[C@]12CCCC[C@H]1[C@@H](S)CCNC2, calculated (isolated molecules, atoms numbered as in the SMILES, hydrogens last):

bond	length (Å)
F1-C2	1.366
C2-F3	1.364
C2-C4	1.525
C4-C5	1.540
C5-C6	1.526
C6-C7	1.522
C7-C8	1.523
C8-C9	1.528
C9-C10	1.538
C10-S11	1.830
C10-C12	1.530
C12-C13	1.534
C13-N14	1.460
N14-C15	1.460
C9-C4	1.550
C15-C4	1.534

angle	value (degrees)
F1-C2-F3	106.3
F1-C2-C4	110.3
F3-C2-C4	111.2
C2-C4-C5	108.3
C2-C4-C9	109.4
C2-C4-C15	106.3
C5-C4-C9	108.6
C5-C4-C15	109.9
C9-C4-C15	114.1
C4-C5-C6	113.7
C5-C6-C7	111.3
C6-C7-C8	110.4
C7-C8-C9	111.0
C8-C9-C10	112.7